# Conformers, calculated (isolated molecules, atoms numbered as in the SMILES, hydrogens last, machine-learned potential, ±0.4 kJ/mol)

## COCC(=O)Nc1cccc(C(N)=O)c1

conformer,shape,energy above the lowest (kJ/mol)
1,C1-O2-C3-C4 -179°; O2-C3-C4-O5 -178°; C3-C4-N6-C7 -179°; C4-N6-C7-C8 173°; C10-C11-C12-N13 -165°; hydrogen bond N6-H···O2 2.04 Å,0.00
2,C1-O2-C3-C4 -180°; O2-C3-C4-O5 -179°; C3-C4-N6-C7 -180°; C4-N6-C7-C8 -1°; C10-C11-C12-N13 19°; hydrogen bond N6-H···O2 2.03 Å,1.27
3,C1-O2-C3-C4 -84°; O2-C3-C4-O5 165°; C3-C4-N6-C7 -177°; C4-N6-C7-C8 171°; C10-C11-C12-N13 -165°; hydrogen bond N6-H···O2 2.13 Å,2.66
4,C1-O2-C3-C4 -83°; O2-C3-C4-O5 164°; C3-C4-N6-C7 -179°; C4-N6-C7-C8 -1°; C10-C11-C12-N13 17°; hydrogen bond N6-H···O2 2.13 Å,3.52
5,C1-O2-C3-C4 82°; O2-C3-C4-O5 -163°; C3-C4-N6-C7 178°; C4-N6-C7-C8 3°; C10-C11-C12-N13 17°; hydrogen bond N6-H···O2 2.13 Å,3.94

## CN(C[C@@H]1CO1)C(=O)CC(C)(C)C

conformer,shape,energy above the lowest (kJ/mol)
1,C1-N2-C3-C4 91°; N2-C3-C4-C5 26°; C1-N2-C7-O8 179°; N2-C7-C9-C10 177°; C7-C9-C10-C11 63°,0.00
2,C1-N2-C3-C4 -88°; N2-C3-C4-C5 142°; C1-N2-C7-O8 171°; N2-C7-C9-C10 102°; C7-C9-C10-C11 64°,0.03
3,C1-N2-C3-C4 -84°; N2-C3-C4-C5 146°; C1-N2-C7-O8 178°; N2-C7-C9-C10 -170°; C7-C9-C10-C11 58°,1.13
4,C1-N2-C3-C4 81°; N2-C3-C4-C5 27°; C1-N2-C7-O8 -174°; N2-C7-C9-C10 106°; C7-C9-C10-C11 -59°,1.27
5,C1-N2-C3-C4 89°; N2-C3-C4-C5 22°; C1-N2-C7-O8 -2°; N2-C7-C9-C10 170°; C7-C9-C10-C11 -177°,4.07

## CN(C)[C@@]12CNCC[C@@H]1[C@@](NN)(C(=O)O)C[C@@H](S)C2

conformer,shape,energy above the lowest (kJ/mol)
1,C1-N2-C4-C5 -29°; C9-C10-N11-N12 -178°; C10-N11-N12-H35 157°; C9-C10-C13-O14 -110°; C10-C13-O15-H37 -179°; N2 on C4 axial; C19 on C4 equatorial; C10 on C9 axial; N2 on C4 equatorial; C5 on C4 axial; C8 on C9 equatorial; N11 on C10 axial; C13 on C10 equatorial; S18 on C17 equatorial,0.00
2,C1-N2-C4-C5 84°; C9-C10-N11-N12 67°; C10-N11-N12-H35 26°; C9-C10-C13-O14 -37°; C10-C13-O15-H37 172°; hydrogen bond N12-H···O14 2.18 Å,3.31
3,C1-N2-C4-C5 169°; C9-C10-N11-N12 85°; C10-N11-N12-H35 -151°; C9-C10-C13-O14 13°; C10-C13-O15-H37 -177°; N2 on C4 axial; C19 on C4 equatorial; C10 on C9 axial; N2 on C4 equatorial; C5 on C4 axial; C8 on C9 equatorial; N11 on C10 axial; C13 on C10 equatorial; S18 on C17 equatorial,3.45
4,C1-N2-C4-C5 68°; C9-C10-N11-N12 170°; C10-N11-N12-H35 -89°; C9-C10-C13-O14 -49°; C10-C13-O15-H37 176°; N2 on C4 equatorial; C19 on C4 axial; C10 on C9 equatorial; N2 on C4 axial; C5 on C4 equatorial; C8 on C9 axial; N11 on C10 equatorial; C13 on C10 axial; S18 on C17 axial,9.14
5,C1-N2-C4-C5 61°; C9-C10-N11-N12 175°; C10-N11-N12-H35 -87°; C9-C10-C13-O14 -104°; C10-C13-O15-H37 -179°,13.25

## CN(C)[C@@]12CNCC[C@@H]1[C@@](NN)(C(=O)O)C[C@H](S)C2

conformer,shape,energy above the lowest (kJ/mol)
1,C1-N2-C4-C5 79°; C9-C10-N11-N12 170°; C10-N11-N12-H35 -90°; C9-C10-C13-O14 128°; C10-C13-O15-H37 -177°; N2 on C4 equatorial; C19 on C4 axial; C10 on C9 equatorial; N2 on C4 axial; C5 on C4 equatorial; C8 on C9 axial; N11 on C10 equatorial; C13 on C10 axial; S18 on C17 equatorial,0.00
2,C1-N2-C4-C5 78°; C9-C10-N11-N12 44°; C10-N11-N12-H35 83°; C9-C10-C13-O14 131°; C10-C13-O15-H37 -176°; N2 on C4 equatorial; C19 on C4 axial; C10 on C9 equatorial; N2 on C4 axial; C5 on C4 equatorial; C8 on C9 axial; N11 on C10 equatorial; C13 on C10 axial; S18 on C17 equatorial,5.40
3,C1-N2-C4-C5 77°; C9-C10-N11-N12 174°; C10-N11-N12-H35 86°; C9-C10-C13-O14 137°; C10-C13-O15-H37 -174°,10.76
4,C1-N2-C4-C5 -51°; C9-C10-N11-N12 -95°; C10-N11-N12-H35 146°; C9-C10-C13-O14 -141°; C10-C13-O15-H37 -8°; N2 on C4 equatorial; C19 on C4 axial; C10 on C9 equatorial; N2 on C4 axial; C5 on C4 equatorial; C8 on C9 axial; N11 on C10 equatorial; C13 on C10 axial; S18 on C17 equatorial; hydrogen bond N11-H···O14 1.92 Å; hydrogen bond O15-H···N2 1.53 Å,11.19
5,C1-N2-C4-C5 78°; C9-C10-N11-N12 174°; C10-N11-N12-H35 86°; C9-C10-C13-O14 137°; C10-C13-O15-H37 -174°,13.14

## O=CC/C(=N/O)C(=O)O

conformer,shape,energy above the lowest (kJ/mol)
1,O1-C2-C3-C4 10°; C2-C3-C4-N5 -111°; C4-N5-O6-H13 -176°; C3-C4-C7-O8 13°; C4-C7-O9-H14 -5°; hydrogen bond O9-H···O6 1.76 Å,0.00
2,O1-C2-C3-C4 -130°; C2-C3-C4-N5 107°; C4-N5-O6-H13 -179°; C3-C4-C7-O8 3°; C4-C7-O9-H14 -2°; hydrogen bond O9-H···O6 1.73 Å,5.02
3,O1-C2-C3-C4 1°; C2-C3-C4-N5 124°; C4-N5-O6-H13 -179°; C3-C4-C7-O8 -38°; C4-C7-O9-H14 -177°,7.02
4,O1-C2-C3-C4 4°; C2-C3-C4-N5 106°; C4-N5-O6-H13 -179°; C3-C4-C7-O8 -99°; C4-C7-O9-H14 -7°; hydrogen bond O9-H···O1 1.92 Å,9.47

## O=CC/C(=N\O)C(=O)O

conformer,shape,energy above the lowest (kJ/mol)
1,O1-C2-C3-C4 -1°; C2-C3-C4-N5 81°; C4-N5-O6-H13 -179°; C3-C4-C7-O8 -4°; C4-C7-O9-H14 -1°; hydrogen bond O9-H···N5 2.05 Å,0.00
2,O1-C2-C3-C4 -130°; C2-C3-C4-N5 103°; C4-N5-O6-H13 180°; C3-C4-C7-O8 0°; C4-C7-O9-H14 0°; hydrogen bond O9-H···N5 2.04 Å,5.02
3,O1-C2-C3-C4 2°; C2-C3-C4-N5 84°; C4-N5-O6-H13 -179°; C3-C4-C7-O8 -2°; C4-C7-O9-H14 -179°,5.46
4,O1-C2-C3-C4 -141°; C2-C3-C4-N5 86°; C4-N5-O6-H13 180°; C3-C4-C7-O8 5°; C4-C7-O9-H14 -179°,10.11
5,O1-C2-C3-C4 -2°; C2-C3-C4-N5 101°; C4-N5-O6-H13 -180°; C3-C4-C7-O8 177°; C4-C7-O9-H14 178°,14.54